# Computed geometry (isolated molecules, Å, at the energy minimum)

15
C3H7N3O2
H 0.79 1.66 1.27
N -0.41 -1.78 -0.17
N 0.62 1.55 -1.08
C 0.04 -0.84 -1.02
N -0.78 0.27 1.76
C 0.37 0.48 -0.40
H -1.51 0.94 1.52
H -0.75 -1.48 0.73
H 1.25 -0.04 1.47
H -0.67 0.31 2.76
O 0.19 -1.05 -2.23
O 0.62 1.47 -2.44
C 0.47 0.63 1.09
H -0.72 -2.65 -0.57
H 0.48 0.53 -2.68

Structure: NC/C(=N/O)C(N)=O

15
C3H7N3O2
C 1.16 -0.01 0.45
N 1.84 -1.07 -0.31
H -2.63 0.78 -0.64
N -2.53 0.72 0.35
C -0.22 0.22 -0.10
O 0.45 0.14 -2.26
H 2.81 -1.13 -0.04
H 1.42 -1.97 -0.10
O -1.13 0.33 2.09
N -0.54 0.31 -1.34
H 1.74 0.91 0.31
H -3.31 0.87 0.97
H 1.08 -0.19 1.52
H 1.19 -0.32 -1.80
C -1.33 0.43 0.89

Structure: NC/C(=N\O)C(N)=O

15
C5H7NO2
O 0.23 1.62 0.45
O 0.11 -1.88 -0.16
H 2.16 -1.97 0.11
H -0.98 3.46 -0.56
N -1.58 2.65 -0.53
H -1.88 -0.21 -1.26
H 1.23 -3.47 0.35
C -0.02 -0.54 -0.04
H 1.66 0.29 1.21
H 1.18 -2.19 1.59
C -0.87 1.48 -0.31
C 1.24 -2.40 0.52
H -2.16 2.61 -1.35
C -1.09 0.19 -0.66
C 0.76 0.35 0.62

Structure: COc1coc(N)c1

20
C7H11ClO
C -0.36 0.80 -0.41
C 2.12 -0.67 0.13
H -3.16 -0.90 0.77
Cl 2.29 -3.34 0.10
H -2.12 0.15 1.72
H -1.76 -0.55 -1.25
O 1.45 -0.70 -1.04
C -2.50 -0.04 0.71
C -1.36 -0.32 -0.26
H 2.30 0.30 0.57
H 1.48 1.35 -1.36
H 0.33 2.72 0.08
H -1.24 2.21 0.90
H 0.40 0.37 -2.37
H -0.82 -1.22 0.05
C 0.77 0.52 -1.36
H -3.09 0.82 0.40
C 2.56 -1.77 0.73
C -0.43 1.97 0.23
H 3.13 -1.71 1.65

Structure: C=C(CC)CO/C=C\Cl

19
C9H8ClF
C -0.98 2.16 -0.64
H -1.13 3.22 -0.50
C -0.60 -0.56 -1.08
C 0.20 -0.87 1.29
H -0.50 -1.02 2.09
H -0.25 1.78 1.34
C 1.63 -0.79 1.74
H -0.45 -1.62 -1.25
H 1.50 -2.13 0.01
C -0.30 -0.02 0.17
H -1.32 -0.17 -3.08
C -1.09 0.24 -2.11
Cl 2.75 0.28 0.93
C -1.26 1.59 -1.86
C 1.15 -2.01 1.03
C -0.50 1.34 0.38
H 1.04 -2.93 1.59
H 1.84 -0.85 2.80
F -1.73 2.37 -2.85

Structure: Fc1ccc([C@H]2C[C@H]2Cl)cc1

27
C10H15NO
C 0.25 -0.26 -0.66
H 3.57 0.05 -1.59
H -2.33 -0.24 -0.23
H -1.41 0.13 -3.71
H 3.34 -0.17 0.89
H 2.30 -1.57 0.67
C 2.30 -0.48 0.76
H -3.36 -0.29 2.08
C -1.85 1.05 2.66
C -0.39 0.35 -1.88
H -0.37 1.43 -1.92
H 1.75 -0.21 1.65
H -1.61 -1.51 0.75
H 0.19 -1.36 -0.74
O -0.44 0.17 0.51
H 2.15 0.24 -2.63
C -2.38 0.12 1.86
C -0.96 -0.35 -2.85
C 2.53 -0.24 -1.72
N -3.10 1.95 4.74
C 1.71 0.15 -0.49
H 2.49 -1.32 -1.88
H -0.87 1.46 2.45
C -1.70 -0.42 0.65
C -2.54 1.54 3.80
H 1.73 1.24 -0.38
H -0.99 -1.43 -2.81

Structure: C=C[C@H](OC/C=C/C#N)C(C)C